Computed positions (Å), relaxed molecules. Atoms in the order of the SMILES, hydrogens last

CC#C[C@H]1CCC=C[C@H]1c1ccncc1

Angles: C1–C2–C3 179°, C2–C3–C4 178°, C3–C4–C5 112°, C3–C4–C9 112°, C5–C4–C9 111°, C4–C5–C6 110°, C5–C6–C7 112°, C6–C7–C8 124°, C7–C8–C9 124°, C4–C9–C8 110°, C4–C9–C10 113°, C8–C9–C10 112°, C9–C10–C11 120°, C9–C10–C15 123°, C11–C10–C15 117°, C10–C11–C12 120°, C11–C12–N13 124°, C12–N13–C14 116°, N13–C14–C15 124°, C10–C15–C14 119°

30
CC#C[C@H]1CCC=C[C@H]1c1ccncc1
C -2.202 -0.581 3.353
C -1.017 -0.529 2.503
C -0.052 -0.470 1.780
C 1.084 -0.410 0.863
C 1.221 -1.693 0.041
C 2.531 -1.684 -0.738
C 2.795 -0.356 -1.382
C 2.117 0.756 -1.093
C 1.017 0.829 -0.069
C -0.344 1.013 -0.705
C -1.327 1.762 -0.064
C -2.578 1.894 -0.650
N -2.914 1.341 -1.820
C -1.967 0.630 -2.434
C -0.684 0.443 -1.928
H -2.451 -1.609 3.609
H -2.043 -0.030 4.278
H -3.056 -0.144 2.838
H 1.998 -0.295 1.455
H 1.175 -2.556 0.704
H 0.371 -1.765 -0.640
H 2.520 -2.464 -1.502
H 3.364 -1.929 -0.071
H 3.588 -0.308 -2.119
H 2.347 1.675 -1.620
H 1.189 1.708 0.557
H -1.124 2.233 0.889
H -3.350 2.476 -0.162
H -2.245 0.191 -3.383
H 0.039 -0.129 -2.492

OB(O)/C=C/C=C/C=C/[SiH3]

Angles: O1–B2–O3 124°, O1–B2–C4 118°, O3–B2–C4 118°, B2–C4–C5 123°, C4–C5–C6 124°, C5–C6–C7 123°, C6–C7–C8 123°, C7–C8–C9 124°, C8–C9–Si10 123°

21
OB(O)/C=C/C=C/C=C/[SiH3]
O 2.011 3.736 -1.426
B 0.954 3.992 -0.594
O 0.546 5.250 -0.243
C 0.168 2.791 -0.009
C 0.484 1.510 -0.286
C -0.227 0.366 0.236
C 0.088 -0.909 -0.070
C -0.636 -2.053 0.443
C -0.358 -3.333 0.124
Si -1.317 -4.763 0.801
H 2.460 4.511 -1.764
H 1.060 5.966 -0.619
H -0.673 2.979 0.651
H 1.322 1.306 -0.944
H -1.063 0.561 0.902
H 0.920 -1.104 -0.739
H -1.456 -1.835 1.123
H 0.469 -3.506 -0.560
H -1.936 -5.551 -0.285
H -0.440 -5.671 1.569
H -2.374 -4.240 1.688

CN(/C=C/O)CN

Angles: C1–N2–C3 114°, C1–N2–C6 114°, C3–N2–C6 116°, N2–C3–C4 127°, C3–C4–O5 124°, N2–C6–N7 118°

17
CN(/C=C/O)CN
C 1.099 1.218 0.930
N -0.145 0.542 0.613
C -0.547 0.698 -0.722
C -1.146 -0.213 -1.498
O -1.634 0.040 -2.758
C -0.246 -0.798 1.162
N 0.669 -1.814 0.667
H 1.974 0.771 0.442
H 1.252 1.196 2.008
H 1.035 2.259 0.618
H -0.381 1.696 -1.116
H -1.346 -1.230 -1.201
H -1.487 0.964 -2.970
H -1.266 -1.139 0.995
H -0.095 -0.717 2.238
H 0.645 -1.867 -0.343
H 1.621 -1.604 0.934

CSc1ccc(CCO)o1

Angles: C1–S2–C3 100°, S2–C3–C4 132°, S2–C3–O10 118°, C4–C3–O10 110°, C3–C4–C5 107°, C4–C5–C6 107°, C5–C6–C7 133°, C5–C6–O10 110°, C7–C6–O10 117°, C6–C7–C8 113°, C7–C8–O9 113°, C3–O10–C6 107°

20
CSc1ccc(CCO)o1
C 0.176 2.054 -2.830
S 0.508 0.278 -2.907
C 0.892 -0.034 -1.249
C 2.042 -0.424 -0.639
C 1.729 -0.612 0.744
C 0.413 -0.310 0.889
C -0.516 -0.319 2.047
C -1.683 -1.287 1.862
O -2.607 -0.852 0.885
O -0.121 0.035 -0.322
H -0.659 2.256 -2.165
H -0.087 2.362 -3.841
H 1.062 2.591 -2.505
H 2.990 -0.556 -1.129
H 2.393 -0.921 1.531
H -0.920 0.681 2.217
H 0.056 -0.604 2.929
H -2.244 -1.359 2.792
H -1.296 -2.282 1.621
H -2.124 -0.696 0.069

O=CCCCCc1ccccc1

Angles: O1–C2–C3 125°, C2–C3–C4 114°, C3–C4–C5 113°, C4–C5–C6 113°, C5–C6–C7 113°, C6–C7–C8 121°, C6–C7–C12 120°, C8–C7–C12 118°, C7–C8–C9 121°, C8–C9–C10 120°, C9–C10–C11 120°, C10–C11–C12 120°, C7–C12–C11 121°

26
O=CCCCCc1ccccc1
O 1.283 2.313 -3.327
C 2.225 2.208 -2.578
C 2.295 1.251 -1.421
C 1.005 0.494 -1.155
C -0.079 1.378 -0.556
C -1.400 0.636 -0.338
C -1.278 -0.497 0.646
C -1.237 -1.824 0.224
C -1.087 -2.862 1.139
C -0.976 -2.584 2.496
C -1.018 -1.263 2.931
C -1.168 -0.232 2.012
H 3.126 2.831 -2.731
H 3.124 0.570 -1.644
H 2.616 1.818 -0.542
H 0.644 0.066 -2.093
H 1.212 -0.339 -0.482
H 0.269 1.776 0.402
H -0.258 2.229 -1.214
H -2.151 1.343 0.017
H -1.753 0.250 -1.297
H -1.325 -2.047 -0.832
H -1.059 -3.886 0.791
H -0.862 -3.388 3.208
H -0.941 -1.037 3.985
H -1.207 0.794 2.358

C=C(C)[C@@H]1CC[C@@H](C)CC1

Angles: C1–C2–C3 121°, C1–C2–C4 121°, C3–C2–C4 118°, C2–C4–C5 112°, C2–C4–C10 112°, C5–C4–C10 110°, C4–C5–C6 111°, C5–C6–C7 112°, C6–C7–C8 111°, C6–C7–C9 110°, C8–C7–C9 111°, C7–C9–C10 112°, C4–C10–C9 111°

28
C=C(C)[C@@H]1CC[C@@H](C)CC1
C -1.090 -2.391 -2.209
C -0.942 -1.114 -1.848
C -1.442 0.002 -2.720
C -0.266 -0.752 -0.549
C -1.200 -0.002 0.407
C -0.506 0.295 1.731
C 0.779 1.092 1.537
C 1.472 1.353 2.866
C 1.702 0.363 0.565
C 1.012 0.065 -0.762
H -1.574 -2.661 -3.138
H -0.730 -3.196 -1.583
H -1.903 -0.392 -3.623
H -0.630 0.667 -3.015
H -2.182 0.610 -2.198
H 0.021 -1.689 -0.061
H -2.106 -0.589 0.571
H -1.507 0.941 -0.053
H -0.261 -0.649 2.232
H -1.182 0.837 2.398
H 0.511 2.056 1.087
H 2.378 1.944 2.731
H 0.818 1.887 3.555
H 1.756 0.409 3.337
H 2.021 -0.578 1.027
H 2.605 0.953 0.397
H 0.761 1.010 -1.252
H 1.686 -0.474 -1.431